A relaxed molecule, calculated positions (nm). Atoms in no particular order

18
C4H5F3N2O4
C -0.0549 0.0076 0.1350
H -0.2192 -0.1011 -0.3773
H 0.0282 0.0200 -0.0534
C -0.1391 -0.0579 -0.2146
O -0.1499 -0.0184 0.2058
H -0.1875 -0.1638 -0.0370
F 0.3463 0.1411 0.0252
H -0.2553 -0.0027 -0.0452
N 0.0649 0.0520 0.1957
O -0.0377 -0.0175 -0.2651
O 0.1488 0.1255 0.1080
O -0.2431 -0.1059 -0.2839
C 0.2730 0.0682 0.1070
C -0.1658 -0.0611 -0.0667
F 0.2698 -0.0567 0.0629
H 0.0433 0.1117 0.2745
N -0.0507 -0.0090 0.0018
F 0.3288 0.0679 0.2271

Bonds of each atom but hydrogen, with their lengths:
C1: O5 0.1213, N9 0.1414, N17 0.1343
C4: O10 0.1203, O12 0.1339, C14 0.1503
O5: C1 0.1213
F7: C13 0.1318
N9: C1 0.1414, O11 0.1419, H16 0.1012
O10: C4 0.1203
O11: N9 0.1419, C13 0.1368
O12: H2 0.0965, C4 0.1339
C13: F7 0.1318, O11 0.1368, F15 0.1325, F18 0.1324
C14: C4 0.1503, H6 0.1091, H8 0.1090, N17 0.1437
F15: C13 0.1325
N17: C1 0.1343, H3 0.1006, C14 0.1437
F18: C13 0.1324

Double bonds: C1=O5, C4=O10

SMILES: O=C(O)CNC(=O)NOC(F)(F)F

Atoms in the order of the SMILES: O10, C4, O12, C14, N17, C1, O5, N9, O11, C13, F15, F18, F7